Computed bond dissociation enthalpy by substituent (gas phase, 298.15 K, ±0.5 kcal/mol):

| substituent | molecule | product | bond dissociation enthalpy (kcal/mol) |
| --- | --- | --- | --- |
| propynyl | C=CC(CO)OC(=O)CC#CC | C=CC(CO)OC(=O)[CH]C#CC + [H] | 84.0 |
| cyano | C=CC(CO)OC(=O)CC#N | C=CC(CO)OC(=O)[CH]C#N + [H] | 90.4 |
| ethyl | C=CC(CO)OC(=O)CCC | C=CC(CO)OC(=O)[CH]CC + [H] | 94.1 |
| dihydroxyboryl | C=CC(CO)OC(=O)CB(O)O | C=CC(CO)OC(=O)[CH]B(O)O + [H] | 95.5 |
| H | C=CC(CO)OC(C)=O | [CH2]C(=O)OC(C=C)CO + [H] | 98.9 |

| substituent | molecule | product | bond dissociation enthalpy (kcal/mol) |
| --- | --- | --- | --- |
| phenyl | CC(C)(C)c1ccc(-c2ccccc2)[nH]1 | CC(C)(C)C1=CC=C(c2ccccc2)[N]1 + [H] | 85.2 |
| tert-butyl | CC(C)(C)c1ccc(C(C)(C)C)[nH]1 | CC(C)(C)C1=CC=C(C(C)(C)C)[N]1 + [H] | 88.4 |
| H | CC(C)(C)c1ccc[nH]1 | CC(C)(C)C1=CC=C[N]1 + [H] | 91.5 |
| cyano | CC(C)(C)c1ccc(C#N)[nH]1 | CC(C)(C)C1=CC=C(C#N)[N]1 + [H] | 93.0 |
| methylsulfonyl | CC(C)(C)c1ccc(S(C)(=O)=O)[nH]1 | CC(C)(C)C1=CC=C(S(C)(=O)=O)[N]1 + [H] | 95.2 |

| substituent | molecule | product | bond dissociation enthalpy (kcal/mol) |
| --- | --- | --- | --- |
| isopropenyl | C#CC(O)C(=O)CC(=C)C | C#CC(O)[C]=O + [CH2]C(=C)C | 74.8 |
| propynyl | C#CC(O)C(=O)CC#CC | C#CC(O)[C]=O + [CH2]C#CC | 75.4 |
| 4-fluorophenyl | C#CC(O)C(=O)Cc1ccc(F)cc1 | C#CC(O)[C]=O + [CH2]c1ccc(F)cc1 | 75.9 |
| nitro | C#CC(O)C(=O)C[N+](=O)[O-] | C#CC(O)[C]=O + [CH2][N+](=O)[O-] | 81.8 |
| benzyl | C#CC(O)C(=O)CCc1ccccc1 | C#CC(O)[C]=O + [CH2]Cc1ccccc1 | 89.3 |